## Bond dissociation enthalpy by substituent, computed (isolated molecules, 298.15 K, ±0.02 eV)

{"substituent": "dimethylphosphino", "molecule": "CSCOC(=O)OCP(C)C", "product": "CSCO[C]=O + CP(C)C[O]", "bond_dissociation_enthalpy_ev": 4.060}
{"substituent": "bromo", "molecule": "CSCOC(=O)OCBr", "product": "CSCO[C]=O + [O]CBr", "bond_dissociation_enthalpy_ev": 4.254}
{"substituent": "phenoxy", "molecule": "CSCOC(=O)OCOc1ccccc1", "product": "CSCO[C]=O + [O]COc1ccccc1", "bond_dissociation_enthalpy_ev": 4.289}
{"substituent": "H", "molecule": "COC(=O)OCSC", "product": "C[O] + CSCO[C]=O", "bond_dissociation_enthalpy_ev": 4.407}
{"substituent": "chloromethyl", "molecule": "CSCOC(=O)OCCCl", "product": "CSCO[C]=O + [O]CCCl", "bond_dissociation_enthalpy_ev": 4.428}
{"substituent": "2-furyl", "molecule": "CSCOC(=O)OCc1ccco1", "product": "CSCO[C]=O + [O]Cc1ccco1", "bond_dissociation_enthalpy_ev": 4.436}
{"substituent": "difluoromethyl", "molecule": "CSCOC(=O)OCC(F)F", "product": "CSCO[C]=O + [O]CC(F)F", "bond_dissociation_enthalpy_ev": 4.445}
{"substituent": "2-thienyl", "molecule": "CSCOC(=O)OCc1cccs1", "product": "CSCO[C]=O + [O]Cc1cccs1", "bond_dissociation_enthalpy_ev": 4.492}

{"substituent": "formyl", "molecule": "NCCNCC=O", "product": "NCCN[CH]C=O + [H]", "bond_dissociation_enthalpy_ev": 3.162}
{"substituent": "acetyl", "molecule": "CC(=O)CNCCN", "product": "CC(=O)[CH]NCCN + [H]", "bond_dissociation_enthalpy_ev": 3.244}
{"substituent": "vinyl", "molecule": "C=CCNCCN", "product": "C=C[CH]NCCN + [H]", "bond_dissociation_enthalpy_ev": 3.306}
{"substituent": "ethynyl", "molecule": "C#CCNCCN", "product": "C#C[CH]NCCN + [H]", "bond_dissociation_enthalpy_ev": 3.492}
{"substituent": "methoxycarbonyl", "molecule": "COC(=O)CNCCN", "product": "COC(=O)[CH]NCCN + [H]", "bond_dissociation_enthalpy_ev": 3.494}
{"substituent": "carboxy", "molecule": "NCCNCC(=O)O", "product": "NCCN[CH]C(=O)O + [H]", "bond_dissociation_enthalpy_ev": 3.512}
{"substituent": "cyano", "molecule": "N#CCNCCN", "product": "N#C[CH]NCCN + [H]", "bond_dissociation_enthalpy_ev": 3.513}
{"substituent": "phenyl", "molecule": "NCCNCc1ccccc1", "product": "NCCN[CH]c1ccccc1 + [H]", "bond_dissociation_enthalpy_ev": 3.517}
{"substituent": "nitro", "molecule": "NCCNC[N+](=O)[O-]", "product": "NCCN[CH][N+](=O)[O-] + [H]", "bond_dissociation_enthalpy_ev": 3.605}
{"substituent": "carbamoyl", "molecule": "NCCNCC(N)=O", "product": "NCCN[CH]C(N)=O + [H]", "bond_dissociation_enthalpy_ev": 3.818}
{"substituent": "methylthio", "molecule": "CSCNCCN", "product": "CS[CH]NCCN + [H]", "bond_dissociation_enthalpy_ev": 3.864}
{"substituent": "methylsulfonyl", "molecule": "CS(=O)(=O)CNCCN", "product": "CS(=O)(=O)[CH]NCCN + [H]", "bond_dissociation_enthalpy_ev": 3.918}
{"substituent": "trifluoromethyl", "molecule": "NCCNCC(F)(F)F", "product": "NCCN[CH]C(F)(F)F + [H]", "bond_dissociation_enthalpy_ev": 3.926}
{"substituent": "mercapto", "molecule": "NCCNCS", "product": "NCCN[CH]S + [H]", "bond_dissociation_enthalpy_ev": 3.935}
{"substituent": "aminomethyl", "molecule": "NCCNCCN", "product": "NC[CH]NCCN + [H]", "bond_dissociation_enthalpy_ev": 3.940}
{"substituent": "cyclopropyl", "molecule": "NCCNCC1CC1", "product": "NCCN[CH]C1CC1 + [H]", "bond_dissociation_enthalpy_ev": 3.951}
{"substituent": "amino", "molecule": "NCCNCN", "product": "N[CH]NCCN + [H]", "bond_dissociation_enthalpy_ev": 3.958}
{"substituent": "H", "molecule": "CNCCN", "product": "[CH2]NCCN + [H]", "bond_dissociation_enthalpy_ev": 3.972}
{"substituent": "benzyl", "molecule": "NCCNCCc1ccccc1", "product": "NCCN[CH]Cc1ccccc1 + [H]", "bond_dissociation_enthalpy_ev": 3.978}
{"substituent": "ethyl", "molecule": "CCCNCCN", "product": "CC[CH]NCCN + [H]", "bond_dissociation_enthalpy_ev": 3.987}
{"substituent": "dimethylamino", "molecule": "CN(C)CNCCN", "product": "CN(C)[CH]NCCN + [H]", "bond_dissociation_enthalpy_ev": 3.990}
{"substituent": "hydroxymethyl", "molecule": "NCCNCCO", "product": "NCCN[CH]CO + [H]", "bond_dissociation_enthalpy_ev": 3.996}
{"substituent": "tert-butyl", "molecule": "CC(C)(C)CNCCN", "product": "CC(C)(C)[CH]NCCN + [H]", "bond_dissociation_enthalpy_ev": 4.004}
{"substituent": "acetamido", "molecule": "CC(=O)NCNCCN", "product": "CC(=O)N[CH]NCCN + [H]", "bond_dissociation_enthalpy_ev": 4.011}
{"substituent": "isopropyl", "molecule": "CC(C)CNCCN", "product": "CC(C)[CH]NCCN + [H]", "bond_dissociation_enthalpy_ev": 4.018}
{"substituent": "methyl", "molecule": "CCNCCN", "product": "C[CH]NCCN + [H]", "bond_dissociation_enthalpy_ev": 4.034}
{"substituent": "hydroxy", "molecule": "NCCNCO", "product": "NCCN[CH]O + [H]", "bond_dissociation_enthalpy_ev": 4.062}
{"substituent": "methoxy", "molecule": "COCNCCN", "product": "CO[CH]NCCN + [H]", "bond_dissociation_enthalpy_ev": 4.126}
{"substituent": "chloro", "molecule": "NCCNCCl", "product": "NCCN[CH]Cl + [H]", "bond_dissociation_enthalpy_ev": 4.146}
{"substituent": "bromo", "molecule": "NCCNCBr", "product": "NCCN[CH]Br + [H]", "bond_dissociation_enthalpy_ev": 4.245}
{"substituent": "acetoxy", "molecule": "CC(=O)OCNCCN", "product": "CC(=O)O[CH]NCCN + [H]", "bond_dissociation_enthalpy_ev": 4.249}
{"substituent": "fluoro", "molecule": "NCCNCF", "product": "NCCN[CH]F + [H]", "bond_dissociation_enthalpy_ev": 4.283}